Proton affinities (calculated, isolated molecules, 298.15 K, ±0.02 eV)

CS(=O)(=O)C1CC(S)CO1

ion formed: atom, proton affinity (eV)
CS(=O)(=[OH+])C1CC(S)CO1: O, 8.756
CS(=O)(=O)C1CC(S)C[OH+]1: O, 8.272

CON1CCC(CN)C1

CO[NH+]1CCC(CN)C1: N, 10.158
CON1CCC(C[NH3+])C1: N, 10.054

COC(=O)C1CC(=O)N(S)C1

COC(=O)C1CC(=[OH+])N(S)C1: O, 9.256
COC(=[OH+])C1CC(=O)N(S)C1: O, 8.567
C[OH+]C(=O)C1CC(=O)N(S)C1: O, 7.455

O=S(=O)(O)Oc1cccc(CC2CC2)c1

O=S(O)(=[OH+])Oc1cccc(CC2CC2)c1: O, 7.935
O=S(=O)(O)[OH+]c1cccc(CC2CC2)c1: O, 7.394
O=S(=O)([OH2+])Oc1cccc(CC2CC2)c1: O, 7.258

O=C(NCCl)OCc1ccccc1

[OH+]=C(NCCl)OCc1ccccc1: O, 8.942
O=C(NCCl)[OH+]Cc1ccccc1: O, 8.019

O=C(C1CC1)C1CC1

[OH+]=C(C1CC1)C1CC1: O, 9.012